Calculated isomers of C13H23F3N4O2S (isolated molecules, 298.15 K, ±0.3 kcal/mol):

isomer: enthalpy above the lowest of these (kcal/mol)
CN[C@@H](OC(F)(F)F)N1CCC[C@]1(N[C@H]1CCCN1)C(=O)SC: 3.7
CN[C@@H](OC(F)(F)F)N1CCC[C@]1(N[C@@H]1CCCN1)C(=O)SC: 3.5
CN[C@@H](OC(F)(F)F)N1CCC[C@@]1(N[C@@H]1CCCN1)C(=O)SC: 3.4
CN[C@@H](OC(F)(F)F)N1CCC[C@@]1(N[C@H]1CCCN1)C(=O)SC: 0.0